**Reaction energies, computed (isolated molecules, 298.15 K, ±0.5 kcal/mol)**

reaction: type | reaction enthalpy (kcal/mol) | ΔG (kcal/mol)
Brc1csc(Br)n1 + hydrogen chloride, Cl -> Clc1csc(Br)n1 + hydrogen bromide, Br: exchange of bromine for chlorine | 1.0 | 1.0
Brc1csc(Br)n1 + nitric acid, O[N+](=O)[O-] -> O=[N+]([O-])c1sc(Br)nc1Br + water, O: nitration of the aromatic ring with nitric acid | -20.0 | -18.7
Brc1csc(Br)n1 + chlorine, ClCl -> Clc1sc(Br)nc1Br + hydrogen chloride, Cl: chlorination of the aromatic ring | -23.6 | -23.2
Brc1csc(Br)n1 + hydrogen chloride, Cl -> Clc1nc(Br)cs1 + hydrogen bromide, Br: exchange of bromine for chlorine | 1.2 | 1.2